# Reaction enthalpies from bond strengths (computed, isolated molecules, 298.15 K, bond dissociation enthalpies in kJ/mol, ±2 kJ/mol)

O=C(c1ccc(F)cc1)C1CO1 + chloromethane, CCl → CC(=O)c1ccc(F)cc1 + chlorooxirane, ClC1CO1
Broken: C-C in O=C(c1ccc(F)cc1)C1CO1 362, C-Cl in chloromethane, CCl 350
Formed: C-C in CC(=O)c1ccc(F)cc1 356, C-Cl in chlorooxirane, ClC1CO1 373
ΔH = 712 - 729 = -17 kJ/mol

oxiranyloxirane, C1OC1C1CO1 + hydrogen peroxide, OO → OC1OC1C1CO1 + water, O
Broken: C-H in oxiranyloxirane, C1OC1C1CO1 436, O-O in hydrogen peroxide, OO 210
Formed: C-O in OC1OC1C1CO1 455, H-O in water, O 496
ΔH = 646 - 951 = -305 kJ/mol